Computed heats of reaction (isolated molecules, 298.15 K, from a machine-learned potential, ±0.02 eV)

reaction: type, heat of reaction (eV)
- CC(C)(C)N + ClCl = CC(C)(N)CCl + Cl: chlorination of a saturated carbon, -1.274
- CC(C)(C)N + C = CC + CC(C)N: exchange of groups with methane, 0.261